Calculated positions (Å) and forces (meV/Å, ±9), one bond to hydrogen stretched or pressed. Atoms in the order of the SMILES, hydrogens last

molecule                                  bond    relaxed length (Å)  length (Å)  force on H, away from its neighbour (meV/Å)  energy above the relaxed shape (meV)
C=C/C=C(\Br)C(=O)C(N)=O                   C1–H12  1.082               1.299       -4189                                        555
OB(O)c1ccc(B(O)O)o1                       O3–H13  0.956               0.881       5288                                         184
COCCOC(=N)CCC(=O)O                        C9–H24  1.092               1.420       -4429                                        984
CC[C@@H](F)c1ccccc1                       C6–H17  1.083               1.407       -4707                                        1032
CS(=O)(=O)CC[C@@H](Cl)c1ccc(C(F)(F)F)cc1  C7–H26  1.085               1.410       -4583                                        1006
CC/C=C/C(=O)Cc1cccs1                      C7–H21  1.089               1.002       3733                                         149

**C=C/C=C(\Br)C(=O)C(N)=O**

Positions:
C1 2.781 -1.669 -0.824
C2 1.486 -1.852 -0.529
C3 0.624 -0.732 -0.229
C4 -0.689 -0.795 0.070
Br5 -1.614 -2.442 0.130
C6 -1.538 0.368 0.386
O7 -2.713 0.250 0.669
C8 -0.955 1.808 0.372
N9 -1.879 2.695 0.778
O10 0.177 2.099 0.038
H11 3.429 -2.504 -1.049
H12 3.300 -0.479 -0.850
H13 1.062 -2.846 -0.511
H14 1.059 0.258 -0.243
H15 -1.641 3.669 0.789
H16 -2.803 2.373 0.998

Forces:
C1 1488 3452 -69
C2 47 288 9
C3 -18 -23 11
C4 -37 -5 0
Br5 15 5 -1
C6 -18 -19 9
O7 8 0 -2
C8 -23 24 7
N9 30 -9 -11
O10 24 4 -5
H11 123 140 -19
H12 -1681 -3836 87
H13 43 -13 -14
H14 18 -2 -7
H15 -2 -8 0
H16 -17 1 5

**OB(O)c1ccc(B(O)O)o1**

Positions:
O1 1.660 1.276 2.363
B2 2.053 1.045 1.079
O3 3.288 1.343 0.572
C4 1.047 0.401 0.096
C5 1.158 0.078 -1.230
C6 -0.086 -0.480 -1.620
C7 -0.887 -0.468 -0.510
B8 -2.346 -0.939 -0.297
O9 -2.905 -0.802 0.937
O10 -2.974 -1.470 -1.390
O11 -0.200 0.069 0.538
H12 2.323 1.674 2.926
H13 3.845 1.716 1.143
H14 2.034 0.233 -1.835
H15 -0.374 -0.848 -2.588
H16 -3.809 -1.109 1.011
H17 -3.876 -1.751 -1.245

Forces:
O1 4 -15 -35
B2 -29 -35 -112
O3 -3404 -2206 -3251
C4 -28 -3 26
C5 18 14 -11
C6 6 -7 -3
C7 -26 1 18
B8 14 -3 3
O9 -39 -10 -6
O10 16 13 -7
O11 9 2 -2
H12 24 16 30
H13 3421 2241 3354
H14 0 -3 0
H15 0 -5 -13
H16 33 10 1
H17 -21 -10 9

**COCCOC(=N)CCC(=O)O**

Positions:
C1 -0.106 -1.547 1.788
O2 0.265 -0.195 1.585
C3 1.659 -0.015 1.482
C4 2.214 -0.420 0.129
O5 1.541 0.337 -0.879
C6 0.477 -0.257 -1.470
N7 0.319 -1.514 -1.463
C8 -0.414 0.789 -2.078
C9 -1.059 1.656 -1.005
C10 -2.067 0.903 -0.181
O11 -2.478 -0.204 -0.410
O12 -2.503 1.643 0.856
H13 -1.190 -1.565 1.866
H14 0.191 -2.175 0.946
H15 0.334 -1.929 2.713
H16 2.184 -0.570 2.269
H17 1.835 1.050 1.635
H18 2.098 -1.482 -0.071
H19 3.268 -0.152 0.071
H20 -0.552 -1.748 -1.923
H21 0.193 1.423 -2.723
H22 -1.177 0.304 -2.683
H23 -0.310 2.067 -0.331
H24 -1.737 2.757 -1.591
H25 -3.141 1.095 1.331

Forces:
C1 -29 14 -31
O2 -8 -12 -4
C3 13 31 -11
C4 -9 -12 13
O5 1 0 12
C6 -6 -29 81
N7 18 42 -11
C8 -172 207 -151
C9 -1689 2669 -1542
C10 -204 388 -129
O11 46 -62 -29
O12 30 -43 3
H13 23 -2 3
H14 -2 1 6
H15 6 -5 16
H16 3 -8 5
H17 -3 -12 -4
H18 6 14 -2
H19 4 0 -5
H20 -20 -1 -3
H21 4 -14 1
H22 15 10 16
H23 -120 259 -121
H24 2082 -3429 1879
H25 9 -4 7

**CC[C@@H](F)c1ccccc1**

Positions:
C1 0.997 -1.795 -1.456
C2 0.302 -2.170 -0.155
C3 -0.904 -1.294 0.130
F4 -1.515 -1.781 1.288
C5 -0.564 0.154 0.327
C6 -0.814 1.079 -0.682
C7 -0.457 2.414 -0.521
C8 0.146 2.833 0.658
C9 0.392 1.914 1.674
C10 0.043 0.580 1.508
H11 1.412 -0.789 -1.406
H12 1.809 -2.487 -1.669
H13 0.303 -1.829 -2.296
H14 -0.044 -3.204 -0.192
H15 0.992 -2.084 0.686
H16 -1.636 -1.393 -0.675
H17 -1.439 0.656 -1.870
H18 -0.656 3.125 -1.311
H19 0.415 3.872 0.789
H20 0.851 2.238 2.597
H21 0.223 -0.134 2.301

Forces:
C1 5 -22 6
C2 2 32 -6
C3 -39 -85 -3
F4 10 0 20
C5 -187 -178 -368
C6 -1771 -1204 -3325
C7 -151 3 -380
C8 7 -48 52
C9 7 -5 42
C10 4 88 -7
H11 -8 2 -8
H12 5 7 7
H13 -1 3 -1
H14 2 0 2
H15 7 -7 5
H16 28 40 23
H17 2091 1406 3976
H18 7 -3 23
H19 -11 -23 -24
H20 5 1 -3
H21 -12 -9 -31

**CS(=O)(=O)CC[C@@H](Cl)c1ccc(C(F)(F)F)cc1**

Positions:
C1 -0.303 -1.117 -3.867
S2 0.931 -1.344 -2.626
O3 0.422 -2.288 -1.669
O4 2.184 -1.600 -3.273
C5 1.031 0.253 -1.848
C6 2.170 0.310 -0.832
C7 1.908 -0.496 0.439
Cl8 3.342 -0.303 1.504
C9 0.656 -0.066 1.155
C10 -0.447 -0.915 1.173
C11 -1.634 -0.513 1.779
C12 -1.715 0.742 2.367
C13 -3.002 1.205 2.979
F14 -2.795 1.989 4.042
F15 -3.767 0.184 3.377
F16 -3.731 1.922 2.108
C17 -0.615 1.598 2.355
C18 0.564 1.191 1.752
H19 -0.417 -2.087 -4.345
H20 -1.235 -0.818 -3.396
H21 0.040 -0.379 -4.586
H22 0.061 0.456 -1.392
H23 1.212 0.968 -2.650
H24 2.320 1.353 -0.553
H25 3.091 -0.042 -1.296
H26 1.836 -1.873 0.145
H27 -0.380 -1.885 0.702
H28 -2.486 -1.176 1.798
H29 -0.682 2.567 2.827
H30 1.427 1.844 1.765

Forces:
C1 28 3 -9
S2 -8 1 3
O3 -75 -67 -88
O4 11 -2 -6
C5 -8 20 28
C6 -13 -339 -57
C7 12 -3803 -702
Cl8 -127 -54 -93
C9 34 -366 -91
C10 -85 28 38
C11 4 10 -15
C12 12 -9 -11
C13 15 24 -8
F14 -9 3 9
F15 -10 0 -1
F16 5 -15 9
C17 -38 -42 -9
C18 70 53 -5
H19 0 8 1
H20 -13 4 6
H21 -7 -8 7
H22 16 -7 -8
H23 -1 -7 4
H24 -9 29 57
H25 -1 18 4
H26 172 4488 913
H27 19 10 7
H28 7 4 4
H29 9 21 10
H30 -12 -7 2

**CC/C=C/C(=O)Cc1cccs1**

Positions:
C1 0.469 -1.218 -2.835
C2 1.886 -0.851 -2.427
C3 1.997 0.030 -1.226
C4 0.976 0.505 -0.505
C5 1.217 1.384 0.665
O6 2.329 1.703 1.036
C7 -0.021 1.891 1.389
C8 -0.932 0.785 1.821
C9 -2.194 0.504 1.375
C10 -2.756 -0.652 1.983
C11 -1.904 -1.232 2.879
S12 -0.425 -0.377 2.986
H13 -0.045 -1.750 -2.035
H14 -0.114 -0.330 -3.076
H15 0.480 -1.859 -3.714
H16 2.466 -1.757 -2.233
H17 2.400 -0.356 -3.256
H18 2.996 0.309 -0.908
H19 -0.051 0.266 -0.746
H20 -0.576 2.536 0.703
H21 0.288 2.447 2.163
H22 -2.701 1.112 0.640
H23 -3.744 -1.031 1.771
H24 -2.069 -2.107 3.483

Forces:
C1 14 -2 -11
C2 21 8 -17
C3 7 -8 -15
C4 25 23 33
C5 -3 -71 -118
O6 -39 7 22
C7 -1086 -1907 -2735
C8 -31 -39 -33
C9 -5 -18 15
C10 -2 0 5
C11 -15 -3 -7
S12 5 -2 -1
H13 -8 -10 10
H14 -6 16 -1
H15 -2 -7 2
H16 -1 2 0
H17 -10 -12 14
H18 -1 1 2
H19 -18 -2 -4
H20 -5 -42 -44
H21 1150 2058 2894
H22 -3 3 -8
H23 12 1 1
H24 3 4 -1